Tautomeric equilibria, calculated (gas phase, 298.15 K, ±1.9 kJ/mol)

| tautomer A | tautomer B | ΔH (A to B) (kJ/mol) | ΔG (A to B) (kJ/mol) |
| --- | --- | --- | --- |
| OC=CC(O)=CCc1ccccc1 | O=C(C=CO)CCc1ccccc1 | -66.5 | -64.4 |
| O=CCC(=O)CCc1ccccc1 | O=C(C=CO)CCc1ccccc1 | -17.7 | -13.0 |
| O=CCC(O)=CCc1ccccc1 | O=C(C=CO)CCc1ccccc1 | -55.2 | -51.3 |
| O=CC=C(O)CCc1ccccc1 | O=C(C=CO)CCc1ccccc1 | 0.5 | 0.1 |
| O=CCC(=O)CCl | O=C(C=CO)CCl | -16.8 | -12.0 |
| O=CC=C(O)CCl | O=C(C=CO)CCl | -2.0 | -2.7 |
| O=CCC(O)=CCl | O=C(C=CO)CCl | -44.5 | -40.3 |
| OC=CC(O)=CCl | O=C(C=CO)CCl | -49.6 | -49.7 |